**Reaction thermochemistry, computed (gas phase, 298.15 K, ±0.6 kcal/mol)**

{"reaction": "NC(CO)CC1CC1 + ClCl → NC(CC1CC1)C(O)Cl + Cl", "reaction_enthalpy_kcal_per_mol": -36.5}
{"reaction": "NC(CO)CC1CC1 → C=C(N)CC1CC1 + O", "reaction_enthalpy_kcal_per_mol": 4.0}
{"reaction": "NC(CO)CC1CC1 + [H][H] → CCCCC(N)CO", "reaction_enthalpy_kcal_per_mol": -35.9}
{"reaction": "NC(CO)CC1CC1 + C → CCO + NCCC1CC1", "reaction_enthalpy_kcal_per_mol": 7.9}
{"reaction": "COCC=C=CO + C=CC=C → COCC=C1CC=CCC1O", "reaction_enthalpy_kcal_per_mol": -53.3}
{"reaction": "COCC=C=CO + O → COCCC(O)=CO", "reaction_enthalpy_kcal_per_mol": -32.1}
{"reaction": "COCC=C=CO + O → COCC=CC(O)O", "reaction_enthalpy_kcal_per_mol": -29.1}
{"reaction": "COCC=C=CO + Cl → COCC=C(Cl)CO", "reaction_enthalpy_kcal_per_mol": -26.0}
{"reaction": "CSN1CCCC1 + ClCl → ClCSN1CCCC1 + Cl", "reaction_enthalpy_kcal_per_mol": -28.0}
{"reaction": "CSN1CCCC1 + ClCl → CSN1CCC(Cl)C1 + Cl", "reaction_enthalpy_kcal_per_mol": -32.1}
{"reaction": "CS(=O)C1CCO1 + ClCl → CS(=O)C1OCC1Cl + Cl", "reaction_enthalpy_kcal_per_mol": -28.1}
{"reaction": "CS(=O)C1CCO1 + ClCl → CS(=O)C1(Cl)CCO1 + Cl", "reaction_enthalpy_kcal_per_mol": -33.4}
{"reaction": "OCC1CC(Br)CO1 + C → CC1CC(Br)CO1 + CO", "reaction_enthalpy_kcal_per_mol": 7.2}
{"reaction": "OCC1CC(Br)CO1 → OCC1CC=CO1 + Br", "reaction_enthalpy_kcal_per_mol": 13.5}
{"reaction": "OCC1CC(Br)CO1 + N → NC1COC(CO)C1 + Br", "reaction_enthalpy_kcal_per_mol": 3.0}
{"reaction": "OCC1CC(Br)CO1 + Cl → OCC1CC(Cl)CO1 + Br", "reaction_enthalpy_kcal_per_mol": 1.8}
{"reaction": "O=C=Cc1cccs1 + C → C=C=O + Cc1cccs1", "reaction_enthalpy_kcal_per_mol": 1.9}
{"reaction": "O=C=Cc1cccs1 + ClCl → O=C=Cc1sccc1Cl + Cl", "reaction_enthalpy_kcal_per_mol": -28.6}
{"reaction": "O=C=Cc1cccs1 + O[N+](=O)[O-] → O=C=Cc1cc([N+](=O)[O-])cs1 + O", "reaction_enthalpy_kcal_per_mol": -28.8}
{"reaction": "O=C=Cc1cccs1 + ClCl → O=C=Cc1cc(Cl)cs1 + Cl", "reaction_enthalpy_kcal_per_mol": -27.6}
{"reaction": "O=C(O)Cc1nnno1 + C → CC(=O)O + Cc1nnno1", "reaction_enthalpy_kcal_per_mol": -2.7}
{"reaction": "O=C(O)Cc1nnno1 + CN → CNC(=O)Cc1nnno1 + O", "reaction_enthalpy_kcal_per_mol": -9.6}
{"reaction": "O=C(O)Cc1nnno1 + ClCl → O=C(O)C(Cl)c1nnno1 + Cl", "reaction_enthalpy_kcal_per_mol": -19.5}
{"reaction": "O=C(O)Cc1nnno1 + C → CCc1nnno1 + O=CO", "reaction_enthalpy_kcal_per_mol": 5.1}
{"reaction": "CNC(=O)NCSC + O → CNC(=O)O + CSCN", "reaction_enthalpy_kcal_per_mol": 3.2}
{"reaction": "CNC(=O)NCSC + OO → CNC(=O)NCS(C)=O + O", "reaction_enthalpy_kcal_per_mol": -53.7}
{"reaction": "CNC(=O)NCSC + O → CN + CSCNC(=O)O", "reaction_enthalpy_kcal_per_mol": 4.1}
{"reaction": "CNC(=O)NCSC + ClCl → CNC(=O)NCSCCl + Cl", "reaction_enthalpy_kcal_per_mol": -27.7}